## Electron affinities of radicals, computed (isolated molecules, 298.15 K, ±2 kJ/mol)

radical: anion, electron affinity (kJ/mol)
O=C1[CH]CC(Cl)CC1O: O=C1[CH-]CC(Cl)CC1O, 215.6
O=C1CCC(Cl)C[C]1O: O=C1CCC(Cl)C[C-]1O, 157.6
[O]C1CC(Cl)CCC1=O: O=C1CCC(Cl)CC1[O-], 264.2